**Calculated electron affinities of radicals (gas phase, 298.15 K, machine-learned potential, ±0.5 kcal/mol)**

| radical | anion | electron affinity (kcal/mol) |
| --- | --- | --- |
| [C]#CC1CCCCN1 | [C-]#CC1CCCCN1 | 69.8 |
| C#CC1CCCC[N]1 | C#CC1CCCC[N-]1 | 25.4 |